Geometry and vibrations (computed, gas phase, Å, at the energy minimum)

Clc1cc2[nH]ncc2cc1OCc1ccccc1, C14H11ClN2O

Vibrational wavenumbers, cm⁻¹: 23, 32, 36, 106, 128, 155, 188, 223, 268, 308, 330, 372, 383, 398, 409, 427, 433, 469, 489, 565, 626, 650, 665, 687, 704, 710, 743, 746, 779, 818, 839, 844, 858, 863, 870, 925, 958, 992, 1009, 1017, 1020, 1044, 1050, 1085, 1109, 1114, 1174, 1188, 1197, 1228, 1247, 1260, 1279, 1294, 1320, 1327, 1354, 1384, 1387, 1414, 1467, 1488, 1500, 1508, 1533, 1534, 1623, 1635, 1655, 1675, 3028, 3100, 3164, 3182, 3191, 3199, 3209, 3213, 3220, 3255, 3698
Zero-point energy: 6.050 eV
Entropy at 298.15 K (vibrations below 60 cm^-1 counted as 60): 501.6 J/(mol K)
Rotational constants (GHz): 0.525, 0.273, 0.204

29
Clc1cc2[nH]ncc2cc1OCc1ccccc1
Cl -3.41 -2.19 -0.15
C -2.52 -0.93 0.62
C -3.21 0.09 1.24
C -2.44 1.09 1.84
N -2.79 2.22 2.51
N -1.71 2.93 2.92
C -0.65 2.25 2.51
C -1.04 1.07 1.82
C -0.35 0.01 1.18
C -1.10 -0.99 0.59
O -0.58 -2.07 -0.05
C 0.83 -2.17 -0.13
C 1.45 -1.17 -1.07
C 0.75 -0.70 -2.18
C 1.34 0.19 -3.06
C 2.65 0.62 -2.85
C 3.36 0.16 -1.75
C 2.76 -0.73 -0.86
H -4.29 0.09 1.24
H -3.70 2.57 2.71
H 0.33 2.62 2.72
H 0.72 0.01 1.14
H 1.01 -3.18 -0.48
H 1.28 -2.07 0.87
H -0.27 -1.03 -2.33
H 0.78 0.56 -3.91
H 3.10 1.32 -3.53
H 4.37 0.49 -1.57
H 3.31 -1.08 0.00

NCCCCCCCO, C7H17NO

Vibrational wavenumbers, cm⁻¹: 38, 53, 71, 99, 121, 152, 163, 198, 246, 258, 271, 335, 411, 493, 532, 735, 749, 790, 843, 880, 893, 944, 987, 1010, 1042, 1062, 1090, 1090, 1108, 1111, 1124, 1159, 1222, 1230, 1274, 1278, 1318, 1322, 1330, 1338, 1344, 1370, 1387, 1407, 1417, 1423, 1438, 1483, 1491, 1493, 1504, 1516, 1517, 1527, 1659, 2974, 3005, 3008, 3011, 3018, 3021, 3025, 3038, 3050, 3055, 3061, 3080, 3085, 3094, 3499, 3586, 3843
Zero-point energy: 6.559 eV
Entropy at 298.15 K (vibrations below 60 cm^-1 counted as 60): 454.3 J/(mol K)
Rotational constants (GHz): 6.814, 0.377, 0.368

26
NCCCCCCCO
N -2.79 -3.10 2.24
C -1.46 -2.57 1.97
C -1.56 -1.39 1.02
C -0.20 -0.76 0.72
C -0.30 0.42 -0.24
C 1.05 1.06 -0.53
C 0.96 2.23 -1.49
C 2.30 2.85 -1.82
O 3.19 1.94 -2.45
H -2.74 -3.88 2.88
H -3.20 -3.47 1.39
H -1.04 -2.23 2.92
H -0.77 -3.31 1.55
H -2.23 -0.64 1.45
H -2.02 -1.72 0.08
H 0.26 -0.42 1.66
H 0.47 -1.51 0.30
H -0.75 0.08 -1.18
H -0.97 1.17 0.18
H 1.73 0.31 -0.94
H 1.50 1.40 0.41
H 0.31 3.01 -1.07
H 0.48 1.91 -2.42
H 2.80 3.16 -0.90
H 2.17 3.75 -2.44
H 2.82 1.70 -3.29

C=C[C@]12CCS[C@H](NC(=O)N[C@H]3CCOC3)[C@H]1[C@H](NC)[C@H]2OCC, C17H29N3O3S

Vibrational wavenumbers, cm⁻¹: 19, 23, 37, 40, 53, 54, 66, 78, 91, 100, 116, 129, 135, 165, 180, 187, 203, 218, 224, 238, 248, 264, 290, 306, 333, 350, 357, 403, 417, 426, 437, 444, 482, 510, 536, 556, 567, 582, 592, 632, 640, 662, 674, 694, 735, 750, 764, 782, 808, 818, 834, 883, 884, 904, 928, 940, 948, 958, 973, 979, 992, 1000, 1015, 1022, 1036, 1050, 1072, 1085, 1094, 1099, 1108, 1111, 1128, 1133, 1145, 1156, 1168, 1177, 1186, 1190, 1200, 1214, 1217, 1233, 1238, 1251, 1261, 1268, 1281, 1285, 1291, 1310, 1319, 1327, 1330, 1336, 1337, 1349, 1359, 1373, 1386, 1387, 1391, 1402, 1420, 1422, 1448, 1454, 1462, 1469, 1470, 1478, 1489, 1494, 1498, 1503, 1504, 1508, 1520, 1523, 1524, 1574, 1673, 1751, 2978, 2990, 3009, 3016, 3031, 3035, 3042, 3043, 3047, 3053, 3054, 3074, 3079, 3090, 3098, 3101, 3116, 3118, 3120, 3126, 3128, 3131, 3134, 3143, 3146, 3234, 3512, 3557, 3606
Zero-point energy: 12.520 eV
Entropy at 298.15 K (vibrations below 60 cm^-1 counted as 60): 709.6 J/(mol K)
Rotational constants (GHz): 0.468, 0.106, 0.101

53
C=C[C@]12CCS[C@H](NC(=O)N[C@H]3CCOC3)[C@H]1[C@H](NC)[C@H]2OCC
C 0.16 -3.25 -0.37
C 0.81 -2.34 -1.10
C 0.20 -1.09 -1.68
C 1.28 -0.18 -2.29
C 1.94 0.74 -1.28
S 0.74 1.94 -0.64
C -0.33 0.72 0.19
N 0.33 0.05 1.28
C 0.55 0.56 2.54
O 0.78 -0.17 3.49
N 0.45 1.92 2.63
C 0.78 2.62 3.87
C -0.03 2.17 5.10
C 1.05 1.72 6.09
O 2.20 2.48 5.74
C 2.25 2.45 4.33
C -0.83 -0.34 -0.77
C -1.67 -0.03 -2.02
N -3.11 -0.08 -1.89
C -3.65 1.13 -1.29
C -1.01 -1.24 -2.68
O -0.83 -1.12 -4.06
C -0.68 -2.34 -4.76
C 0.69 -2.98 -4.56
H -0.89 -3.16 -0.13
H 0.67 -4.13 -0.00
H 1.86 -2.50 -1.31
H 0.85 0.42 -3.09
H 2.04 -0.82 -2.75
H 2.36 0.20 -0.43
H 2.73 1.33 -1.74
H -1.17 1.31 0.56
H 0.37 -0.96 1.26
H 0.64 2.42 1.78
H 0.58 3.67 3.67
H -0.59 3.01 5.50
H -0.72 1.37 4.86
H 1.25 0.65 5.96
H 0.82 1.94 7.13
H 2.90 3.25 3.99
H 2.63 1.49 3.97
H -1.38 -1.09 -0.20
H -1.30 0.88 -2.50
H -3.50 -0.19 -2.82
H -3.37 1.17 -0.24
H -4.74 1.10 -1.33
H -3.31 2.05 -1.77
H -1.57 -2.15 -2.44
H -1.47 -3.04 -4.45
H -0.83 -2.10 -5.81
H 0.77 -3.87 -5.18
H 1.47 -2.29 -4.85
H 0.84 -3.28 -3.53

C=C[C@]12CCS[C@H](NC(=O)N[C@H]3CCOC3)[C@H]1[C@@H](NC)[C@H]2OCC, C17H29N3O3S

Vibrational wavenumbers, cm⁻¹: 13, 20, 38, 43, 51, 74, 78, 85, 92, 100, 110, 117, 127, 151, 169, 173, 185, 210, 230, 243, 251, 254, 264, 293, 298, 308, 326, 344, 375, 387, 410, 416, 432, 489, 502, 526, 576, 605, 637, 674, 682, 697, 712, 732, 774, 790, 809, 813, 825, 846, 875, 899, 912, 915, 918, 932, 935, 943, 948, 974, 981, 993, 1011, 1016, 1028, 1058, 1066, 1075, 1084, 1093, 1118, 1121, 1131, 1149, 1154, 1154, 1169, 1182, 1187, 1189, 1193, 1210, 1220, 1224, 1230, 1240, 1255, 1266, 1270, 1272, 1289, 1299, 1304, 1306, 1307, 1325, 1330, 1355, 1358, 1367, 1370, 1380, 1383, 1398, 1402, 1414, 1444, 1455, 1458, 1488, 1492, 1497, 1498, 1500, 1508, 1514, 1516, 1523, 1532, 1535, 1559, 1566, 1686, 1730, 2948, 2957, 2985, 2992, 3011, 3021, 3034, 3039, 3049, 3063, 3079, 3080, 3093, 3098, 3111, 3116, 3118, 3129, 3129, 3134, 3134, 3137, 3138, 3147, 3150, 3237, 3464, 3595, 3624
Zero-point energy: 12.513 eV
Entropy at 298.15 K (vibrations below 60 cm^-1 counted as 60): 716.0 J/(mol K)
Rotational constants (GHz): 0.386, 0.115, 0.101

53
C=C[C@]12CCS[C@H](NC(=O)N[C@H]3CCOC3)[C@H]1[C@@H](NC)[C@H]2OCC
C -2.41 3.21 0.95
C -1.67 2.63 1.90
C -0.61 1.59 1.70
C 0.77 2.13 2.08
C 1.17 3.31 1.20
S 0.96 3.00 -0.59
C 0.64 1.20 -0.57
N 0.41 0.81 -1.94
C 1.02 -0.29 -2.48
O 1.69 -1.07 -1.81
N 0.82 -0.47 -3.82
C 1.13 -1.77 -4.41
C 0.12 -2.86 -4.01
C -0.96 -2.76 -5.10
O -0.53 -1.73 -6.00
C 0.88 -1.68 -5.90
C -0.53 0.85 0.34
C -0.47 -0.52 1.08
N 0.86 -1.07 1.16
C 0.88 -2.36 1.85
C -0.94 0.21 2.36
O -0.29 -0.15 3.54
C -0.86 0.46 4.69
C -0.11 -0.02 5.90
H -3.15 3.95 1.20
H -2.28 2.97 -0.10
H -1.83 2.93 2.93
H 1.49 1.32 2.01
H 0.76 2.47 3.12
H 0.54 4.17 1.43
H 2.21 3.57 1.38
H 1.54 0.70 -0.24
H -0.09 1.44 -2.54
H 0.03 0.00 -4.24
H 2.15 -2.03 -4.14
H 0.60 -3.83 -4.02
H -0.27 -2.68 -3.01
H -1.05 -3.70 -5.65
H -1.94 -2.48 -4.73
H 1.23 -0.75 -6.35
H 1.34 -2.53 -6.41
H -1.46 0.95 -0.23
H -1.20 -1.26 0.72
H 1.21 -1.21 0.21
H 0.16 -3.08 1.42
H 1.88 -2.79 1.76
H 0.65 -2.22 2.90
H -2.02 0.12 2.48
H -1.92 0.20 4.75
H -0.79 1.55 4.61
H 0.94 0.25 5.83
H -0.52 0.42 6.80
H -0.18 -1.11 5.98

C=C[C@]12CCS[C@H](NC(=O)N[C@@H]3CCOC3)[C@H]1[C@@H](NC)[C@@H]2OCC, C17H29N3O3S

Vibrational wavenumbers, cm⁻¹: 17, 22, 27, 41, 48, 61, 72, 80, 86, 94, 102, 111, 132, 139, 179, 188, 200, 205, 233, 244, 249, 256, 274, 281, 315, 342, 356, 369, 410, 416, 427, 464, 466, 475, 503, 528, 553, 574, 630, 644, 687, 704, 739, 740, 766, 779, 795, 815, 827, 836, 880, 902, 914, 920, 927, 927, 934, 948, 955, 968, 992, 1003, 1014, 1024, 1033, 1047, 1052, 1067, 1084, 1090, 1106, 1115, 1128, 1136, 1145, 1155, 1171, 1177, 1178, 1190, 1198, 1212, 1226, 1229, 1231, 1240, 1251, 1262, 1268, 1280, 1291, 1296, 1309, 1312, 1315, 1321, 1340, 1343, 1352, 1368, 1372, 1377, 1392, 1397, 1401, 1419, 1450, 1454, 1464, 1470, 1478, 1490, 1492, 1501, 1502, 1504, 1509, 1510, 1524, 1530, 1532, 1547, 1683, 1734, 2970, 2974, 2983, 2987, 2994, 3016, 3023, 3042, 3049, 3050, 3070, 3080, 3080, 3087, 3104, 3112, 3116, 3125, 3129, 3133, 3134, 3138, 3141, 3148, 3158, 3237, 3506, 3594, 3604
Zero-point energy: 12.512 eV
Entropy at 298.15 K (vibrations below 60 cm^-1 counted as 60): 715.9 J/(mol K)
Rotational constants (GHz): 0.381, 0.109, 0.103

53
C=C[C@]12CCS[C@H](NC(=O)N[C@@H]3CCOC3)[C@H]1[C@@H](NC)[C@@H]2OCC
C -1.85 -0.28 3.38
C -1.55 -0.83 2.21
C -0.20 -1.29 1.74
C 0.83 -1.42 2.86
C 1.84 -0.28 2.84
S 2.85 -0.40 1.35
C 1.60 -0.06 0.09
N 1.68 1.37 -0.24
C 1.15 1.79 -1.44
O 0.44 1.07 -2.13
N 1.48 3.07 -1.79
C 0.73 3.70 -2.87
C 1.39 5.03 -3.27
C 0.49 6.10 -2.61
O -0.37 5.39 -1.73
C -0.64 4.17 -2.40
C 0.15 -0.43 0.45
C -0.48 -1.56 -0.42
N 0.21 -1.93 -1.63
C -0.43 -3.06 -2.29
C -0.34 -2.51 0.77
O -1.40 -3.41 0.94
C -1.23 -4.20 2.10
C -2.38 -5.18 2.18
H -1.12 -0.13 4.17
H -2.86 0.06 3.59
H -2.34 -0.93 1.48
H 0.33 -1.47 3.83
H 1.38 -2.35 2.74
H 2.53 -0.35 3.67
H 1.35 0.69 2.88
H 1.90 -0.66 -0.77
H 2.52 1.83 0.08
H 1.70 3.69 -1.02
H 0.67 2.98 -3.68
H 2.42 5.07 -2.91
H 1.41 5.14 -4.35
H 1.04 6.83 -2.02
H -0.10 6.62 -3.37
H -1.12 3.48 -1.70
H -1.31 4.33 -3.26
H -0.42 0.49 0.43
H -1.54 -1.34 -0.59
H 0.23 -1.12 -2.24
H -1.50 -2.88 -2.50
H -0.37 -3.94 -1.65
H 0.08 -3.27 -3.22
H 0.62 -3.03 0.71
H -1.21 -3.56 2.99
H -0.27 -4.73 2.04
H -2.28 -5.82 3.06
H -3.32 -4.65 2.24
H -2.39 -5.81 1.29

CS[C@H]1C[C@H](C)CC[C@H]1NC(C)=O, C10H19NOS

Vibrational wavenumbers, cm⁻¹: 42, 54, 61, 75, 86, 123, 133, 172, 205, 230, 236, 257, 281, 297, 322, 385, 423, 465, 490, 508, 556, 598, 642, 679, 705, 745, 795, 866, 874, 918, 952, 967, 977, 990, 995, 1015, 1034, 1043, 1060, 1095, 1106, 1125, 1161, 1174, 1222, 1231, 1262, 1275, 1287, 1308, 1336, 1342, 1353, 1357, 1366, 1393, 1403, 1407, 1413, 1416, 1475, 1481, 1482, 1490, 1492, 1494, 1501, 1505, 1507, 1544, 1737, 3003, 3008, 3024, 3025, 3030, 3043, 3046, 3055, 3056, 3062, 3072, 3096, 3099, 3108, 3131, 3140, 3145, 3147, 3614
Zero-point energy: 7.681 eV
Entropy at 298.15 K (vibrations below 60 cm^-1 counted as 60): 517.1 J/(mol K)
Rotational constants (GHz): 0.915, 0.479, 0.347

32
CS[C@H]1C[C@H](C)CC[C@H]1NC(C)=O
C -1.60 -2.03 -2.35
S -1.70 -0.89 -0.96
C 0.09 -0.60 -0.72
C 0.64 0.48 -1.65
C 0.12 1.87 -1.31
C 0.74 2.91 -2.24
C 0.39 2.20 0.15
C -0.18 1.14 1.09
C 0.38 -0.23 0.74
N -0.10 -1.27 1.63
C 0.48 -1.49 2.84
C -0.17 -2.55 3.69
O 1.47 -0.88 3.21
H -2.62 -2.28 -2.63
H -1.11 -1.57 -3.20
H -1.08 -2.94 -2.06
H 0.57 -1.56 -0.93
H 1.73 0.48 -1.56
H 0.41 0.23 -2.68
H -0.96 1.87 -1.46
H 1.82 2.94 -2.12
H 0.52 2.69 -3.29
H 0.35 3.91 -2.02
H 1.48 2.27 0.30
H -0.02 3.18 0.39
H 0.07 1.36 2.12
H -1.27 1.12 1.00
H 1.46 -0.20 0.86
H -0.96 -1.73 1.39
H -0.52 -2.09 4.61
H -1.02 -3.03 3.20
H 0.57 -3.30 3.94